Proton affinities (calculated, gas phase, 298.15 K, from a machine-learned potential, ±0.6 kcal/mol)

CC(C)c1cccc(O)c1N(C)C

| ion formed | atom | proton affinity (kcal/mol) |
| --- | --- | --- |
| CC(C)c1cccc(O)c1[NH+](C)C | N | 229.2 |

CC(C)c1cccc(S(C)(=O)=O)c1F

| ion formed | atom | proton affinity (kcal/mol) |
| --- | --- | --- |
| CC(C)c1cccc(S(C)(=O)=[OH+])c1F | O | 199.5 |